Heats of reaction (calculated, gas phase, 298.15 K, machine-learned potential, ±2 kJ/mol):

reaction	type	heat of reaction (kJ/mol)
CC=CC(=O)CBr + 1,3-butadiene (C=CC=C) = CC1CC=CCC1C(=O)CBr	Diels-Alder reaction with 1,3-butadiene	-157
CC=CC(=O)CBr + methane (C) = bromomethane (CBr) + CC=CC(C)=O	exchange of groups with methane	3
CC=CC(=O)CBr + chlorine (ClCl) = CC=CC(=O)C(Cl)Br + hydrogen chloride (Cl)	chlorination of a saturated carbon	-106
CC=CC(=O)CBr + hydrogen bromide (Br) = CC(Br)CC(=O)CBr	addition of hydrogen bromide to the C=C bond	-65
CC=CC(=O)CBr + water (O) = CCC(O)C(=O)CBr	addition of water to the C=C bond	-36
CC=CC(=O)CBr + hydroxylamine (NO) = CC=CC(CBr)=NO + water (O)	oxime formation	-53
CC=CC(=O)CBr + hydrogen chloride (Cl) = CCC(Cl)C(=O)CBr	addition of hydrogen chloride to the C=C bond	-45
CC=CC(=O)CBr + hydrogen chloride (Cl) = CC=CC(=O)CCl + hydrogen bromide (Br)	exchange of bromine for chlorine	11
CC=CC(=O)CCC#N + water (O) = CCC(O)C(=O)CCC#N	addition of water to the C=C bond	-36
CC=CC(=O)CCC#N + methanol (CO) = CC=CC(O)(CCC#N)OC	addition of methanol to the carbonyl group	-24
CC=CC(=O)CCC#N + hydrogen chloride (Cl) = CCC(Cl)C(=O)CCC#N	addition of hydrogen chloride to the C=C bond	-42
CC=CC(=O)CCC#N + hydrogen ([H][H]) = CC=CC(O)CCC#N	hydrogenation of the C=O bond	-55
CC=CC(=O)CCC#N + water (O) = CC(O)CC(=O)CCC#N	addition of water to the C=C bond	-43
CC=CC(=O)CCC#N + chlorine (ClCl) = N#CCCC(=O)C=CCCl + hydrogen chloride (Cl)	chlorination of a saturated carbon	-109
CC=CC(=O)CCC#N + hydroxylamine (NO) = CC=CC(CCC#N)=NO + water (O)	oxime formation	-45
CC=CC(=O)CCC#N + hydrogen chloride (Cl) = CC(Cl)CC(=O)CCC#N	addition of hydrogen chloride to the C=C bond	-56
CC=CC(=O)CCl + hydrogen ([H][H]) = CCCC(=O)CCl	hydrogenation of the C=C bond	-113
CC=CC(=O)CCl + water (O) = CC=CC(O)(O)CCl	hydration of the carbonyl group	-24
CC=CC(=O)CCl + hydrogen ([H][H]) = CC=CC(O)CCl	hydrogenation of the C=O bond	-66
CC=CC(=O)CCl + water (O) = CCC(O)C(=O)CCl	addition of water to the C=C bond	-37
CC=CC(=O)CCl + water (O) = CC(O)CC(=O)CCl	addition of water to the C=C bond	-46
CC=CC(=O)CCl + bromine (BrBr) = CC(Br)C(Br)C(=O)CCl	addition of bromine to the C=C bond	-101
CC=CC(=O)CCl + hydrogen chloride (Cl) = CCC(Cl)C(=O)CCl	addition of hydrogen chloride to the C=C bond	-44
CC=CC(=O)CCl + methane (C) = CC=CC(C)=O + chloromethane (CCl)	exchange of groups with methane	2
CC=CC(=O)CO + hydrogen ([H][H]) = CC=CC(O)CO	hydrogenation of the C=O bond	-49
CC=CC(=O)CO + hydrogen bromide (Br) = CCC(Br)C(=O)CO	addition of hydrogen bromide to the C=C bond	-50
CC=CC(=O)CO + 1,3-butadiene (C=CC=C) = CC1CC=CCC1C(=O)CO	Diels-Alder reaction with 1,3-butadiene	-156
CC=CC(=O)CO + hydrogen cyanide (C#N) = CC=CC(O)(C#N)CO	addition of hydrogen cyanide to the carbonyl group	-34
CC=CC(=O)CO + methanol (CO) = CC=CC(O)(CO)OC	addition of methanol to the carbonyl group	-33
CC=CC(=O)CO + hydrogen chloride (Cl) = CC(Cl)CC(=O)CO	addition of hydrogen chloride to the C=C bond	-55
CC=CC(=O)CO + water (O) = CC=CC(O)(O)CO	hydration of the carbonyl group	-16
CC=CC(=O)CO + hydrogen bromide (Br) = CC(Br)CC(=O)CO	addition of hydrogen bromide to the C=C bond	-63
CCC(=O)C=CC1CC1 + chlorine (ClCl) = CCC(=O)C=CC1CC1Cl + hydrogen chloride (Cl)	chlorination of a saturated carbon	-113
CCC(=O)C=CC1CC1 + hydrogen bromide (Br) = CCC(=O)C(Br)CC1CC1	addition of hydrogen bromide to the C=C bond	-59
CCC(=O)C=CC1CC1 + hydrogen ([H][H]) = CCC(=O)CCC1CC1	hydrogenation of the C=C bond	-113
CCC(=O)C=CC1CC1 + hydrogen ([H][H]) = CCC(=O)C=CC(C)C	opening of the three-membered ring with hydrogen	-157
CCC(=O)C=CC1CC1 + water (O) = CCC(O)(O)C=CC1CC1	hydration of the carbonyl group	-13
CCC(=O)C=CC1CC1 + methane (C) = ethane (CC) + CC(=O)C=CC1CC1	exchange of groups with methane	12
CCC(=O)C=CC1CC1 + 1,3-butadiene (C=CC=C) = CCC(=O)C1CC=CCC1C1CC1	Diels-Alder reaction with 1,3-butadiene	-155
CCC(=O)C=CC1CC1 + methylamine (CN) = CCC(C=CC1CC1)=NC + water (O)	imine formation with methylamine	-4
CCC=CC(=O)CF + hydrogen ([H][H]) = CCCCC(=O)CF	hydrogenation of the C=C bond	-114
CCC=CC(=O)CF + methane (C) = CCC=CC(C)=O + fluoromethane (CF)	exchange of groups with methane	9
CCC=CC(=O)CF + hydrogen ([H][H]) = CCC=CC(O)CF	hydrogenation of the C=O bond	-63
CCC=CC(=O)CF + hydrogen cyanide (C#N) = CCC=CC(O)(C#N)CF	addition of hydrogen cyanide to the carbonyl group	-40
CCC=CC(=O)CF + hydrogen chloride (Cl) = CCCC(Cl)C(=O)CF	addition of hydrogen chloride to the C=C bond	-43
CCC=CC(=O)CF + methane (C) = CC=CCC + O=CCF	exchange of groups with methane	49
CCC=CC(=O)CF + hydrogen bromide (Br) = CCCC(Br)C(=O)CF	addition of hydrogen bromide to the C=C bond	-55
CCC=CC(=O)CF + hydroxylamine (NO) = CCC=CC(CF)=NO + water (O)	oxime formation	-50